## Tautomeric equilibria, computed (gas phase, 298.15 K, from a machine-learned potential, ±1.5 kJ/mol)

tautomer A   tautomer B   ΔH (A to B) (kJ/mol)  ΔG (A to B) (kJ/mol)  B at equilibrium (%)
COCC(=O)NCO  COC=C(O)NCO  111                   114                   <1
COCC(=O)NCO  COCC(O)=NCO  69                    69                    <1